Tautomers, computed (isolated molecules, 298.15 K, machine-learned potential, ±0.02 eV)

| tautomer A | tautomer B | ΔH (A to B) (eV) | ΔG (A to B) (eV) | B at equilibrium (%) |
| --- | --- | --- | --- | --- |
| C=C(O)N1CC(S(C)(=O)=O)CC1=O | CC(=O)N1CC(S(C)(=O)=O)CC1=O | -0.743 | -0.770 | >99 |
| C=C(O)N1CC(S(C)(=O)=O)C=C1O | CC(=O)N1CC(S(C)(=O)=O)CC1=O | -1.799 | -1.818 | >99 |
| CC(=O)N1CC(S(C)(=O)=O)C=C1O | CC(=O)N1CC(S(C)(=O)=O)CC1=O | -0.658 | -0.670 | >99 |